Bonds broken and formed, computed (isolated molecules, 298.15 K, bond dissociation enthalpies in kcal/mol, from a machine-learned potential, ±0.4 kcal/mol):

CCCC + Br → CCBr + CC: ΔH 3.4 kcal/mol
  broken: C-C in CCCC 88.1, Br-H in Br 87.2
  formed: C-Br in CCBr 70.9, C-H in CC 101.0

NNc1c[nH]nn1 + CCl → CNc1c[nH]nn1 + NCl: ΔH 3.7 kcal/mol
  broken: N-N in NNc1c[nH]nn1 52.9, C-Cl in CCl 83.6
  formed: N-C in CNc1c[nH]nn1 71.5, N-Cl in NCl 61.3